# Bonds broken and formed (calculated, isolated molecules, 298.15 K, bond dissociation enthalpies in kJ/mol, machine-learned potential, ±2 kJ/mol)

COCOC(=O)CC(N)=O + methane (C) → ethane (CC) + NC(=O)CC(=O)OCO; broken C-O in COCOC(=O)CC(N)=O 346.3, C-H in methane (C) 438.0; formed C-C in ethane (CC) 376.5, O-H in NC(=O)CC(=O)OCO 448.6; ΔH 784.3 - 825.1 = -40.8 kJ/mol

O=C1OCC(C2CC2)C1F + chloromethane (CCl) → fluoromethane (CF) + O=C1OCC(C2CC2)C1Cl; broken F-C in O=C1OCC(C2CC2)C1F 436.0, C-Cl in chloromethane (CCl) 349.7; formed F-C in fluoromethane (CF) 461.5, C-Cl in O=C1OCC(C2CC2)C1Cl 320.7; ΔH 785.7 - 782.2 = 3.5 kJ/mol